# Electron affinities of radicals (computed, gas phase, 298.15 K, machine-learned potential, ±0.5 kcal/mol)

radical: anion; electron affinity (kcal/mol)
O=C[CH]C(CC1CC1)C1CC1: O=C[CH-]C(CC1CC1)C1CC1; 42.6